# Calculated conformers (isolated molecules, atoms numbered as in the SMILES, hydrogens last, machine-learned potential, ±0.4 kJ/mol)

## C[Si](C)(C)[C@@H]1CC[C@@H](F)C[C@H](Br)CN1

conformer  shape               relative energy (kJ/mol)
1          C1-Si2-C5-C6 -174°  0.00
2          C1-Si2-C5-C6 -70°   1.29
3          C1-Si2-C5-C6 52°    13.14

## C[Si](C)(C)[C@@H]1CC[C@H](F)C[C@@H](Br)CN1

conformer  shape               relative energy (kJ/mol)
1          C1-Si2-C5-C6 -67°   0.00
2          C1-Si2-C5-C6 -48°   1.36
3          C1-Si2-C5-C6 70°    10.73
4          C1-Si2-C5-C6 -166°  11.51

## C[Si](C)(C)[C@@H]1CC[C@H](F)C[C@H](Br)CN1

conformer  shape              relative energy (kJ/mol)
1          C1-Si2-C5-C6 -57°  0.00
2          C1-Si2-C5-C6 71°   6.44
3          C1-Si2-C5-C6 -55°  14.72
4          C1-Si2-C5-C6 -48°  18.76

## C=C[C@@H](N/C=C/O)OC(C)=O

conformer  shape                                                                                                                          relative energy (kJ/mol)
1          C1-C2-C3-N4 129°; C2-C3-N4-C5 -178°; C3-N4-C5-C6 -124°; C5-C6-O7-H19 1°; C2-C3-O8-C9 -70°; hydrogen bond N4-H···O11 2.27 Å     0.00
2          C1-C2-C3-N4 17°; C2-C3-N4-C5 -173°; C3-N4-C5-C6 4°; C5-C6-O7-H19 -2°; C2-C3-O8-C9 92°                                          1.27
3          C1-C2-C3-N4 129°; C2-C3-N4-C5 -179°; C3-N4-C5-C6 -129°; C5-C6-O7-H19 -163°; C2-C3-O8-C9 -71°; hydrogen bond N4-H···O11 2.28 Å  2.41
4          C1-C2-C3-N4 131°; C2-C3-N4-C5 -173°; C3-N4-C5-C6 10°; C5-C6-O7-H19 173°; C2-C3-O8-C9 110°                                      2.62
5          C1-C2-C3-N4 15°; C2-C3-N4-C5 -172°; C3-N4-C5-C6 -133°; C5-C6-O7-H19 155°; C2-C3-O8-C9 85°                                      4.48

## OB(O)[C@@]12C[C@@H](CNc3cc[nH]c3)CC[C@@H]1CCN2

conformer  shape                                                                                                                                                                                                           relative energy (kJ/mol)
1          H20-O1-B2-O3 -180°; O1-B2-O3-H21 0°; O1-B2-C4-C5 105°; C5-C6-C7-N8 -59°; C6-C7-N8-C9 -62°; B2 on C4 equatorial; N19 on C4 axial; C7 on C6 equatorial; C17 on C16 equatorial; hydrogen bond O1-H···N19 2.06 Å    0.00
2          H20-O1-B2-O3 -1°; O1-B2-O3-H21 -180°; O1-B2-C4-C5 -74°; C5-C6-C7-N8 -176°; C6-C7-N8-C9 57°; B2 on C4 equatorial; N19 on C4 axial; C7 on C6 equatorial; C17 on C16 equatorial; hydrogen bond O3-H···N19 2.07 Å   0.66
3          H20-O1-B2-O3 -180°; O1-B2-O3-H21 -1°; O1-B2-C4-C5 104°; C5-C6-C7-N8 -63°; C6-C7-N8-C9 -178°; B2 on C4 equatorial; N19 on C4 axial; C7 on C6 equatorial; C17 on C16 equatorial; hydrogen bond O1-H···N19 2.08 Å  0.88
4          H20-O1-B2-O3 -180°; O1-B2-O3-H21 -1°; O1-B2-C4-C5 104°; C5-C6-C7-N8 -175°; C6-C7-N8-C9 178°; B2 on C4 equatorial; N19 on C4 axial; C7 on C6 equatorial; C17 on C16 equatorial; hydrogen bond O1-H···N19 2.08 Å  5.58
5          H20-O1-B2-O3 -176°; O1-B2-O3-H21 0°; O1-B2-C4-C5 100°; C5-C6-C7-N8 -176°; C6-C7-N8-C9 78°; hydrogen bond O1-H···N19 2.03 Å                                                                                      23.24

## OB(O)[C@@]12C[C@H](CNc3cc[nH]c3)CC[C@@H]1CCN2

conformer  shape                                                                                                                                                                                                  relative energy (kJ/mol)
1          H20-O1-B2-O3 179°; O1-B2-O3-H21 0°; O1-B2-C4-C5 142°; C5-C6-C7-N8 -63°; C6-C7-N8-C9 82°; B2 on C4 axial; N19 on C4 equatorial; C7 on C6 equatorial; C17 on C16 axial; hydrogen bond O1-H···N19 2.08 Å  0.00
2          H20-O1-B2-O3 180°; O1-B2-O3-H21 0°; O1-B2-C4-C5 136°; C5-C6-C7-N8 54°; C6-C7-N8-C9 56°; hydrogen bond O1-H···N19 2.07 Å                                                                                7.58
3          H20-O1-B2-O3 180°; O1-B2-O3-H21 0°; O1-B2-C4-C5 135°; C5-C6-C7-N8 -71°; C6-C7-N8-C9 78°; hydrogen bond O1-H···N19 2.06 Å                                                                               8.74
4          H20-O1-B2-O3 176°; O1-B2-O3-H21 -170°; O1-B2-C4-C5 129°; C5-C6-C7-N8 58°; C6-C7-N8-C9 48°; hydrogen bond O1-H···N19 1.97 Å                                                                             13.00
5          H20-O1-B2-O3 -3°; O1-B2-O3-H21 3°; O1-B2-C4-C5 19°; C5-C6-C7-N8 179°; C6-C7-N8-C9 -177°                                                                                                                37.99